Computed enthalpies of homolysis (isolated molecules, 298.15 K, machine-learned potential, ±0.019 eV):

Nc1ccc(Br)[nH]1:

bond,radicals formed,enthalpy of homolysis (eV)
C-N,[NH2] (amino radical) + Brc1cc[c][nH]1,4.717
C-Br,Nc1cc[c][nH]1 + [Br] (bromine atom),3.762
N-H,[NH]c1ccc(Br)[nH]1 + [H] (hydrogen atom),3.387
C-H,Nc1[c]cc(Br)[nH]1 + [H] (hydrogen atom),5.177
C-H,Nc1c[c]c(Br)[nH]1 + [H] (hydrogen atom),5.208
N-H,NC1=CC=C(Br)[N]1 + [H] (hydrogen atom),3.250

Nc1ccc(C(F)(F)F)[nH]1:

bond,radicals formed,enthalpy of homolysis (eV)
C-N,[NH2] (amino radical) + FC(F)(F)c1cc[c][nH]1,4.724
C-C,Nc1cc[c][nH]1 + F[C](F)F,5.083
C-F,Nc1ccc([C](F)F)[nH]1 + [F] (fluorine atom),5.134
N-H,[NH]c1ccc(C(F)(F)F)[nH]1 + [H] (hydrogen atom),3.473
C-H,Nc1[c]cc(C(F)(F)F)[nH]1 + [H] (hydrogen atom),5.206
C-H,Nc1c[c]c(C(F)(F)F)[nH]1 + [H] (hydrogen atom),5.199
N-H,NC1=CC=C(C(F)(F)F)[N]1 + [H] (hydrogen atom),3.437

Nc1ccc(O)[nH]1:

bond,radicals formed,enthalpy of homolysis (eV)
C-N,[NH2] (amino radical) + Oc1cc[c][nH]1,4.707
C-O,Nc1cc[c][nH]1 + [OH] (hydroxyl radical),4.979
N-H,[NH]c1ccc(O)[nH]1 + [H] (hydrogen atom),3.261
C-H,Nc1[c]cc(O)[nH]1 + [H] (hydrogen atom),5.172
C-H,Nc1c[c]c(O)[nH]1 + [H] (hydrogen atom),5.193
O-H,Nc1ccc([O])[nH]1 + [H] (hydrogen atom),2.698
N-H,NC1=CC=C(O)[N]1 + [H] (hydrogen atom),2.903